# Tautomeric equilibria (computed, gas phase, 298.15 K, from a machine-learned potential, ±0.5 kcal/mol)

tautomer A: tautomer B | ΔH (A to B) (kcal/mol) | ΔG (A to B) (kcal/mol)
- CC(C)=C1N=CC(=S)CN1: CC(C)c1ncc(S)cn1 | -28.9 | -29.3
- C=C(C)C1=NCC(S)=CN1: CC(C)c1ncc(S)cn1 | -22.5 | -22.9
- CC(C)C1=NCC(=S)C=N1: CC(C)c1ncc(S)cn1 | -25.9 | -26.6
- C=C(C)C1=NCC(=S)CN1: CC(C)c1ncc(S)cn1 | -28.3 | -29.0